A relaxed molecule, calculated positions (Å). Atoms in no particular order

atom  x (Å)   y (Å)   z (Å)
C1    -2.535  2.662   2.578
H2    3.161   -2.063  -0.461
H3    -0.572  1.024   -1.359
C4    0.357   -0.898  -3.077
H5    -2.956  3.478   3.163
O6    -0.709  1.711   0.507
H7    0.464   -3.589  -0.111
C8    2.793   -1.718  -1.429
H9    3.280   -0.768  -1.650
C10   -0.397  1.518   1.880
H11   3.108   -2.443  -2.180
H12   0.710   -0.552  0.945
H13   0.690   1.496   2.002
C14   0.433   -0.347  -0.084
H15   -2.947  1.727   2.962
C16   0.166   -3.207  -1.088
H17   -2.864  2.775   1.547
H18   -0.729  -0.803  -3.118
H19   0.477   -3.934  -1.839
H20   0.791   0.077   -3.309
H21   -0.696  2.555   3.700
H22   0.658   -1.589  -3.866
Si23  0.932   -1.532  -1.416
H24   -0.922  -3.147  -1.104
C25   -0.269  0.764   -0.352
C26   -1.016  2.653   2.661
H27   -0.610  3.596   2.291
H28   -0.799  0.554   2.209

Bonds of each atom but hydrogen, with their lengths:
C1: H5 1.089, H15 1.092, H17 1.088, C26 1.521
C4: H18 1.091, H20 1.092, H22 1.091, Si23 1.869
O6: C10 1.421, C25 1.352
C8: H2 1.092, H9 1.090, H11 1.090, Si23 1.870
C10: O6 1.421, H13 1.094, C26 1.510, H28 1.095
C14: H12 1.085, Si23 1.851, C25 1.341
C16: H7 1.091, H19 1.091, Si23 1.871, H24 1.090
Si23: C4 1.869, C8 1.870, C14 1.851, C16 1.871
C25: H3 1.083, O6 1.352, C14 1.341
C26: C1 1.521, C10 1.510, H21 1.092, H27 1.091

Double bond: C14=C25

SMILES: CCCO/C=C/[Si](C)(C)C

Atoms in the order of the SMILES: C1, C26, C10, O6, C25, C14, Si23, C4, C16, C8